## Vibrations, calculated (isolated molecules, harmonic)

### c1ccc([C@@H]2CCC[C@@H](C3CC3)N2)cc1, C14H19N

Frequencies (harmonic, cm-1): 31, 46, 75, 116, 124, 186, 231, 272, 285, 296, 351, 389, 411, 448, 465, 512, 540, 603, 627, 668, 710, 746, 763, 776, 818, 831, 846, 861, 884, 891, 923, 930, 946, 960, 986, 991, 1006, 1013, 1019, 1048, 1052, 1069, 1071, 1078, 1089, 1105, 1135, 1144, 1167, 1174, 1200, 1202, 1219, 1226, 1231, 1240, 1294, 1305, 1320, 1327, 1350, 1354, 1367, 1372, 1390, 1398, 1435, 1475, 1480, 1483, 1491, 1500, 1506, 1520, 1533, 1632, 1654, 3002, 3014, 3016, 3032, 3033, 3071, 3074, 3082, 3139, 3146, 3167, 3177, 3184, 3195, 3202, 3208, 3225, 3239, 3488
Zero-point energy: 190.0 kcal/mol
Entropy at 298.15 K (vibrations below 60 cm^-1 counted as 60): 473.4 J/(mol K)
Rotational constants (GHz): 1.229, 0.346, 0.284

### c1ccc([C@@H]2CCC[C@H](C3CC3)N2)cc1, C14H19N

Frequencies (harmonic, cm-1): 30, 56, 75, 105, 123, 166, 234, 260, 283, 292, 322, 405, 411, 433, 473, 517, 547, 560, 628, 638, 712, 770, 781, 802, 824, 838, 851, 864, 874, 889, 924, 931, 944, 972, 989, 991, 1006, 1007, 1019, 1048, 1049, 1074, 1076, 1090, 1115, 1137, 1148, 1156, 1172, 1183, 1194, 1200, 1205, 1220, 1235, 1249, 1291, 1308, 1311, 1337, 1343, 1356, 1364, 1382, 1390, 1401, 1438, 1473, 1475, 1484, 1486, 1491, 1500, 1519, 1531, 1632, 1654, 2890, 2914, 3019, 3031, 3035, 3077, 3084, 3089, 3138, 3144, 3163, 3167, 3179, 3189, 3198, 3206, 3226, 3239, 3504
Zero-point energy: 189.8 kcal/mol
Entropy at 298.15 K (vibrations below 60 cm^-1 counted as 60): 476.5 J/(mol K)
Rotational constants (GHz): 1.197, 0.316, 0.279

### CC(=O)OC1=NNCC1, C5H8N2O2

Frequencies (harmonic, cm-1): 60, 70, 99, 123, 228, 342, 369, 419, 507, 582, 602, 644, 761, 799, 861, 904, 953, 973, 1029, 1049, 1072, 1074, 1092, 1196, 1226, 1259, 1285, 1360, 1371, 1412, 1441, 1480, 1484, 1487, 1517, 1697, 1821, 3019, 3044, 3068, 3129, 3143, 3152, 3185, 3566
Zero-point energy: 85.7 kcal/mol
Entropy at 298.15 K (vibrations below 60 cm^-1 counted as 60): 389.1 J/(mol K)
Rotational constants (GHz): 4.450, 1.007, 0.917

### CC(C)(C)C1=NNCC1, C7H14N2

Frequencies (harmonic, cm-1): 48, 132, 206, 222, 242, 275, 285, 327, 338, 349, 433, 468, 545, 586, 665, 783, 840, 868, 926, 949, 958, 964, 972, 1030, 1040, 1056, 1060, 1086, 1144, 1193, 1241, 1246, 1265, 1306, 1351, 1376, 1397, 1403, 1428, 1442, 1479, 1485, 1490, 1492, 1506, 1511, 1516, 1527, 1660, 2998, 3028, 3030, 3034, 3039, 3104, 3108, 3110, 3112, 3117, 3119, 3123, 3131, 3566
Zero-point energy: 129.7 kcal/mol
Entropy at 298.15 K (vibrations below 60 cm^-1 counted as 60): 393.9 J/(mol K)
Rotational constants (GHz): 2.926, 1.176, 1.047

### COCC1=NNCC1, C5H10N2O

Frequencies (harmonic, cm-1): 59, 89, 140, 202, 236, 320, 394, 470, 513, 654, 710, 778, 868, 914, 938, 965, 1002, 1059, 1065, 1087, 1137, 1187, 1190, 1212, 1230, 1282, 1308, 1353, 1363, 1399, 1445, 1479, 1483, 1494, 1500, 1516, 1518, 1665, 3004, 3005, 3026, 3039, 3063, 3097, 3120, 3126, 3144, 3574
Zero-point energy: 97.8 kcal/mol
Entropy at 298.15 K (vibrations below 60 cm^-1 counted as 60): 372.5 J/(mol K)
Rotational constants (GHz): 4.508, 1.295, 1.224

### COc1ccc(C2=NNCC2)cc1, C10H12N2O

Frequencies (harmonic, cm-1): 50, 62, 109, 123, 177, 242, 254, 283, 299, 389, 425, 436, 492, 511, 550, 611, 645, 657, 736, 777, 814, 820, 853, 867, 916, 945, 972, 993, 1022, 1033, 1047, 1080, 1081, 1091, 1129, 1183, 1191, 1197, 1214, 1233, 1284, 1299, 1330, 1344, 1356, 1382, 1442, 1456, 1480, 1484, 1506, 1517, 1518, 1558, 1613, 1642, 1663, 3005, 3021, 3037, 3089, 3119, 3125, 3158, 3187, 3197, 3212, 3220, 3567
Zero-point energy: 130.6 kcal/mol
Entropy at 298.15 K (vibrations below 60 cm^-1 counted as 60): 439.2 J/(mol K)
Rotational constants (GHz): 3.000, 0.358, 0.323